# Deprotonation enthalpies of C=CN1CCC(N)CC1 (calculated, gas phase, 298.15 K, ±2 kJ/mol)

ion formed	atom	deprotonation enthalpy (kJ/mol)
C=CN1CCC([NH-])CC1	N	1630